Molecules in contact, calculated (gas phase, best geometry found, against the relaxed molecules far apart, ±0.004 eV):

| pair | binding energy (eV) |
| --- | --- |
| C[C@@H](N)S with fluorobenzene (Fc1ccccc1) | 0.174 |
| [SiH3]/C=C/CS with dimethylamine (CNC) | 0.186 |
| N#C/C=C/CN with acetamide (CC(N)=O) | 0.330 |
| C/N=C(/N)CO with ethanol (CCO) | 0.455 |